Calculated conformers of Cc1ccc(/C=C/[C@@H](O)CO)cc1 (gas phase, atoms numbered as in the SMILES, hydrogens last, ±0.004 eV)

conformer: shape, energy above the lowest (eV)
1: C4-C5-C6-C7 3°; C6-C7-C8-O9 122°; C7-C8-O9-H22 -61°; C7-C8-C10-O11 -178°; C8-C10-O11-H25 50°, 0.000
2: C4-C5-C6-C7 170°; C6-C7-C8-O9 114°; C7-C8-O9-H22 -43°; C7-C8-C10-O11 -61°; C8-C10-O11-H25 -54°, 0.010
3: C4-C5-C6-C7 -172°; C6-C7-C8-O9 -6°; C7-C8-O9-H22 85°; C7-C8-C10-O11 -68°; C8-C10-O11-H25 62°; hydrogen bond O9-H···O11 2.24 Å, 0.017
4: C4-C5-C6-C7 171°; C6-C7-C8-O9 132°; C7-C8-O9-H22 166°; C7-C8-C10-O11 -176°; C8-C10-O11-H25 168°; hydrogen bond O9-H···O11 2.19 Å, 0.052
5: C4-C5-C6-C7 -9°; C6-C7-C8-O9 130°; C7-C8-O9-H22 159°; C7-C8-C10-O11 -172°; C8-C10-O11-H25 -75°; hydrogen bond O9-H···O11 2.20 Å, 0.054